Dissociation curves of O=C(Cl)CCCl and uracil, O=c1cc[nH]c(=O)[nH]1, Cl···H, calculated (isolated molecules, molecules kept rigid in the shapes that they have in contact, zero with the same shapes far apart, ±0.1 kcal/mol):

| distance (Å) | energy (kcal/mol) |
| --- | --- |
| 2.01 | -3.3 |
| 2.21 | -7.2 |
| 2.41 | -8.1 |
| 2.61 | -7.6 |
| 2.81 | -6.6 |
| 3.11 | -5.1 |
| 3.41 | -3.8 |
| 3.91 | -2.3 |
| 4.41 | -1.4 |
| 5.41 | -0.6 |
| 6.41 | -0.3 |
| 8.41 | -0.1 |